Electron affinities of radicals, calculated (gas phase, 298.15 K, ±0.02 eV)

radical: anion; electron affinity (eV)
CC(C)(C)N1CCC([NH])CC1: CC(C)(C)N1CCC([NH-])CC1; 0.902